**Computed geometry (isolated molecules, Å, at the energy minimum)**

37
C14H22Si
H 2.458 -2.582 -1.203
H -2.303 -0.628 3.908
H 2.531 -1.875 1.019
C 0.568 -1.176 1.341
H 0.756 -2.132 -2.825
H 2.173 1.453 -1.175
H -1.019 3.824 0.115
H 1.629 -2.028 2.989
C 0.757 -1.510 -1.927
H -0.172 -1.693 4.633
C -0.310 -1.379 3.609
C 1.505 1.993 -0.503
C -0.639 -0.584 0.927
C -0.685 -1.154 -1.592
H 0.934 -3.147 -0.541
C -1.649 -0.401 1.879
H -1.735 1.855 -2.855
H 1.778 1.747 0.524
C 1.492 -2.248 -0.818
H -2.580 0.053 1.564
H -0.478 3.091 -2.836
C -1.290 2.780 0.287
H -2.363 2.681 0.114
H -1.998 0.074 -0.507
C -1.498 -0.784 3.205
C 1.748 -1.399 0.427
Si -0.305 1.650 -0.830
H 1.686 3.061 -0.645
C -0.916 -0.116 -0.483
H -1.098 2.553 1.336
C 0.701 -1.567 2.676
H 2.153 -0.437 0.107
H -0.080 1.438 -3.300
H -1.165 -0.778 -2.499
H -1.215 -2.073 -1.321
H 1.314 -0.603 -2.182
C -0.685 2.041 -2.621

Structure: C[Si](C)(C)[C@H]1CCCCc2ccccc21

35
C12H20OSSi
H 1.800 3.267 0.367
H -1.563 -1.096 3.155
C 1.243 -0.842 0.723
H 3.032 1.353 1.405
H -0.528 -2.485 2.817
H 1.347 -0.728 1.807
H -0.129 3.645 -3.972
H -0.404 0.574 0.819
H 2.218 -0.217 -1.076
H -2.279 -2.672 2.835
C 0.694 3.239 -1.976
H 3.456 1.682 -0.264
H -1.263 -2.901 -1.355
H -0.339 -3.641 -0.045
C 2.397 -0.150 -0.002
C 0.003 1.085 -1.562
C 2.659 1.303 0.379
H -3.316 0.120 0.854
C 0.706 2.148 -1.046
O -0.252 -0.163 -1.102
C 1.450 2.239 0.262
H -4.006 -1.461 0.488
H 1.323 -1.913 0.515
Si -1.543 -1.607 0.726
H 3.308 -0.720 0.191
C -0.160 -0.371 0.330
C 0.012 2.995 -3.126
C -3.164 -0.799 0.285
H -3.183 -0.543 -0.775
H 0.781 2.073 1.105
H -2.085 -3.863 -0.123
C -1.468 -2.000 2.552
S -0.663 1.417 -3.123
H 1.196 4.175 -1.773
C -1.280 -3.147 -0.293

Structure: C[Si](C)(C)[C@H]1CCCCc2ccsc2O1